## Calculated electron affinities of radicals (isolated molecules, 298.15 K, machine-learned potential, ±0.02 eV)

{"radical": "CC1CCC([O])NC1S(C)(=O)=O", "anion": "CC1CCC([O-])NC1S(C)(=O)=O", "electron_affinity_ev": 2.813}
{"radical": "CC1CCC(O)N[C]1S(C)(=O)=O", "anion": "CC1CCC(O)N[C-]1S(C)(=O)=O", "electron_affinity_ev": 1.471}
{"radical": "[CH2]S(=O)(=O)C1NC(O)CCC1C", "anion": "[CH2-]S(=O)(=O)C1NC(O)CCC1C", "electron_affinity_ev": 2.397}
{"radical": "CC1CCC([S])C1CO", "anion": "CC1CCC([S-])C1CO", "electron_affinity_ev": 2.578}
{"radical": "[CH2]S(=O)(=O)C1([N+](=O)[O-])CCC(C)C1", "anion": "[CH2-]S(=O)(=O)C1([N+](=O)[O-])CCC(C)C1", "electron_affinity_ev": 2.847}
{"radical": "CC1CCC1([NH])N(C)C", "anion": "CC1CCC1([NH-])N(C)C", "electron_affinity_ev": 1.221}